## Electron affinities of radicals (calculated, isolated molecules, 298.15 K, ±0.5 kcal/mol)

{"radical": "[CH2]S(=O)(=O)C1CCNN1", "anion": "[CH2-]S(=O)(=O)C1CCNN1", "electron_affinity_kcal_per_mol": 56.3}
{"radical": "CS(=O)(=O)[C]1CCNN1", "anion": "CS(=O)(=O)[C-]1CCNN1", "electron_affinity_kcal_per_mol": 38.1}
{"radical": "CS(=O)(=O)C1CC[N]N1", "anion": "CS(=O)(=O)C1CC[N-]N1", "electron_affinity_kcal_per_mol": 18.3}
{"radical": "[CH2]S(=O)(=O)C1CCNO1", "anion": "[CH2-]S(=O)(=O)C1CCNO1", "electron_affinity_kcal_per_mol": 57.2}
{"radical": "CS(=O)(=O)[C]1CCNO1", "anion": "CS(=O)(=O)[C-]1CCNO1", "electron_affinity_kcal_per_mol": 45.7}
{"radical": "CS(=O)(=O)C1CC[N]O1", "anion": "CS(=O)(=O)C1CC[N-]O1", "electron_affinity_kcal_per_mol": 27.9}
{"radical": "[CH2]S(=O)(=O)C1CCSO1", "anion": "[CH2-]S(=O)(=O)C1CCSO1", "electron_affinity_kcal_per_mol": 57.2}